Computed positions (Å) and forces (kcal/mol/Å, ±0.2), distorted molecules. Atoms in the order of the SMILES, hydrogens last

C#CC[C@@H](c1ccccc1)S(C)(=O)=O:

Energy above the relaxed shape: 3.9 kcal/mol

26
positions, forces
C 3.210 1.093 1.681 -0.4 0.1 -0.9
C 2.589 1.172 0.652 0.4 -0.1 0.6
C 1.821 1.230 -0.588 0.2 0.0 0.3
C 0.897 0.007 -0.708 -0.4 -0.5 -0.1
C -0.150 -0.083 0.368 -0.3 0.5 0.3
C -1.062 0.952 0.586 0.3 0.1 -0.4
C -2.017 0.840 1.588 0.8 -0.8 -0.5
C -2.072 -0.300 2.383 -0.3 -1.6 1.6
C -1.164 -1.331 2.174 -1.8 -49.2 34.3
C -0.209 -1.221 1.170 0.6 -2.2 0.7
S 0.184 0.070 -2.362 -0.7 0.5 1.3
C -0.946 -1.285 -2.394 -0.7 0.4 -0.1
O -0.567 1.287 -2.484 -0.1 -0.1 -0.2
O 1.243 -0.205 -3.289 0.9 -0.3 -0.8
H 3.764 1.039 2.585 0.1 0.0 0.3
H 1.222 2.140 -0.615 -0.2 0.3 0.0
H 2.496 1.257 -1.443 0.2 0.0 -0.2
H 1.506 -0.898 -0.710 -0.1 0.1 0.1
H -1.036 1.832 -0.041 0.0 -0.1 0.0
H -2.720 1.644 1.746 -0.5 0.3 0.3
H -2.815 -0.381 3.163 -0.4 0.0 0.3
H -1.197 -2.307 2.854 1.7 53.1 -36.9
H 0.505 -2.020 1.013 0.0 0.0 -0.1
H -0.407 -2.205 -2.185 0.3 -0.4 0.1
H -1.342 -1.301 -3.407 0.1 0.0 0.1
H -1.738 -1.114 -1.672 0.3 0.0 -0.1

C[Si](C)(C)[C@@H]1CCN1:

Energy above the relaxed shape: 38.4 kcal/mol

23
positions, forces
C 2.139 -0.370 1.123 34.4 39.1 -38.0
Si 0.350 -0.148 0.963 -40.1 -33.4 -28.9
C -0.458 -1.895 0.870 -53.6 105.5 -114.0
C -0.420 0.847 2.308 -27.0 77.4 -105.6
C 0.005 0.657 -0.704 -10.5 51.2 -22.8
C -1.508 0.637 -1.477 142.3 -58.8 5.2
C -0.647 0.389 -2.748 17.7 20.7 24.9
N 0.573 -0.007 -1.908 -92.1 -26.8 -9.1
H 2.556 -0.881 0.239 -8.2 0.9 5.7
H 2.678 0.618 1.136 -10.9 -17.7 4.2
H 2.432 -0.916 1.963 10.7 -19.7 33.9
H -1.581 -1.780 0.752 24.5 2.7 4.8
H -0.336 -2.407 1.673 25.5 -83.3 115.3
H -0.178 -2.392 -0.048 11.1 -6.9 -0.5
H 0.030 1.863 2.311 -4.1 -13.6 5.0
H -0.294 0.402 3.164 17.5 -51.6 113.8
H -1.511 1.004 2.159 14.9 -5.2 -1.5
H 0.361 1.759 -0.666 -14.6 -28.0 0.4
H -1.989 1.492 -1.379 -55.7 85.7 5.3
H -1.980 -0.202 -1.103 -30.7 -37.1 9.3
H -0.491 1.371 -3.274 -1.3 -20.4 7.1
H -0.972 -0.368 -3.439 -3.0 -5.9 -6.6
H 1.374 0.289 -2.352 53.3 25.2 -8.0